Relaxed molecules: calculated positions (Å); atoms in no particular order

13
C3H8OSi
H 2.333 0.169 0.391
H -1.583 -0.111 -1.792
H -1.999 -1.246 0.302
H -1.153 0.722 1.361
Si -1.093 -1.140 -0.860
H 0.790 2.220 0.015
H 0.864 1.658 1.674
C 0.536 1.384 0.667
C 1.262 0.154 0.215
C 0.696 -0.905 -0.377
H -1.152 -2.443 -1.560
H 1.370 -1.712 -0.645
O -0.873 1.250 0.611

Bonds of each atom but hydrogen, with their lengths:
Si5: H2 1.472, H3 1.477, C10 1.868, H11 1.480
C8: H6 1.090, H7 1.094, C9 1.498, O13 1.416
C9: H1 1.085, C8 1.498, C10 1.339
C10: Si5 1.868, C9 1.339, H12 1.085
O13: H4 0.959, C8 1.416

Double bond: C9=C10

SMILES: OC/C=C\[SiH3]

Atoms in the order of the SMILES: O13, C8, C9, C10, Si5

---

19
C7H8O4
C 1.086 0.636 0.925
H -0.525 -1.764 -0.470
O 2.758 0.687 2.598
H -2.167 -1.424 0.031
H -0.060 -0.978 1.900
C -1.694 -0.768 -1.920
H -2.315 -1.675 -3.427
H 4.103 1.553 0.981
C 2.424 0.901 1.459
H -1.622 1.016 0.202
O 3.260 1.414 0.533
C -0.144 0.062 1.585
O -1.668 0.290 -2.492
C -1.304 -0.998 -0.487
C 0.504 0.819 -0.271
O -2.086 -1.911 -2.519
H 0.839 1.218 -1.218
H -0.559 0.655 2.398
C -0.828 0.269 0.192

Bonds of each atom but hydrogen, with their lengths:
C1: C9 1.465, C12 1.509, C15 1.343
O3: C9 1.206
C6: O13 1.203, C14 1.503, O16 1.349
C9: C1 1.465, O3 1.206, O11 1.349
O11: H8 0.965, C9 1.349
C12: C1 1.509, H5 1.090, H18 1.089, C19 1.566
O13: C6 1.203
C14: H2 1.093, H4 1.093, C6 1.503, C19 1.514
C15: C1 1.343, H17 1.081, C19 1.514
O16: C6 1.349, H7 0.966
C19: H10 1.090, C12 1.566, C14 1.514, C15 1.514

Double bonds: C1=C15, O3=C9, C6=O13

SMILES: O=C(O)C[C@@H]1C=C(C(=O)O)C1

Atoms in the order of the SMILES: O13, C6, O16, C14, C19, C15, C1, C9, O3, O11, C12

---

21
C6H12O3
H 1.132 1.892 2.490
C 0.267 0.218 0.568
C 0.161 -1.706 -3.680
C 0.043 1.773 2.508
H -0.400 2.557 1.896
H -0.187 -2.683 -4.000
H 1.191 -0.172 -1.844
H 1.346 0.298 0.482
O -0.309 -1.499 -2.369
C -0.304 0.415 1.933
O 0.251 -0.523 2.860
H -0.199 1.136 4.298
H 0.025 -1.406 2.563
O -0.464 1.924 3.815
C 0.097 -0.239 -1.873
H 1.254 -1.682 -3.717
H -0.227 -0.943 -4.364
H -0.268 0.551 -2.544
H -1.393 0.312 1.906
C -0.471 -0.060 -0.508
H -1.547 -0.164 -0.416

Bonds of each atom but hydrogen, with their lengths:
C2: H8 1.085, C10 1.493, C20 1.334
C3: H6 1.085, O9 1.408, H16 1.094, H17 1.096
C4: H1 1.096, H5 1.089, C10 1.515, O14 1.410
O9: C3 1.408, C15 1.414
C10: C2 1.493, C4 1.515, O11 1.431, H19 1.094
O11: C10 1.431, H13 0.959
O14: C4 1.410, H12 0.961
C15: H7 1.096, O9 1.414, H18 1.099, C20 1.489
C20: C2 1.334, C15 1.489, H21 1.085

Double bond: C2=C20

SMILES: COC/C=C/[C@@H](O)CO

Atoms in the order of the SMILES: C3, O9, C15, C20, C2, C10, O11, C4, O14